Reaction enthalpies from bond strengths, computed (gas phase, 298.15 K, bond dissociation enthalpies in kJ/mol, ±1.9 kJ/mol)

Brc1ccoc1 + ClCl (chlorine) -> Clc1occc1Br + Cl (hydrogen chloride): ΔH -108.5 kJ/mol
  broken: C-H in Brc1ccoc1 509.1, Cl-Cl in ClCl (chlorine) 242.0
  formed: C-Cl in Clc1occc1Br 428.5, H-Cl in Cl (hydrogen chloride) 431.1